## Reaction enthalpies from bond strengths (calculated, gas phase, 298.15 K, bond dissociation enthalpies in kcal/mol, ±0.6 kcal/mol)

CCc1cc2ccc(C=O)cc2o1 + chloromethane (CCl) -> CCc1cc2ccc(C(C)=O)cc2o1 + hydrogen chloride (Cl); broken C-H in CCc1cc2ccc(C=O)cc2o1 90.9, C-Cl in chloromethane (CCl) 83.6; formed C-C in CCc1cc2ccc(C(C)=O)cc2o1 84.6, H-Cl in hydrogen chloride (Cl) 103.0; ΔH 174.5 - 187.6 = -13.1 kcal/mol

C=C(C)CC(N=O)N(C)C + hydrogen chloride (Cl) -> chloromethane (CCl) + C=CCC(N=O)N(C)C; broken C-C in C=C(C)CC(N=O)N(C)C 100.6, Cl-H in hydrogen chloride (Cl) 103.0; formed C-Cl in chloromethane (CCl) 83.6, C-H in C=CCC(N=O)N(C)C 108.6; ΔH 203.6 - 192.2 = 11.4 kcal/mol